Enthalpies of homolysis, calculated (isolated molecules, 298.15 K, some bonds left out, from a machine-learned potential, ±0.5 kcal/mol)

**O=CC(C=C[N+](=O)[O-])CCl**

bond: radicals formed; enthalpy of homolysis (kcal/mol)
C-C: [CH]=O (formyl radical) + O=[N+]([O-])C=C[CH]CCl; 65.6
C-C: O=C[CH]CCl + [CH]=C[N+](=O)[O-]; 93.0
C-C: O=C[CH]C=C[N+](=O)[O-] + [CH2]Cl; 67.5
C-Cl: [CH2]C(C=O)C=C[N+](=O)[O-] + [Cl] (chlorine atom); 83.8
C-H: O=[C]C(C=C[N+](=O)[O-])CCl + [H] (hydrogen atom); 90.5
C-H: O=C[C](C=C[N+](=O)[O-])CCl + [H] (hydrogen atom); 77.7
C-H: O=CC([C]=C[N+](=O)[O-])CCl + [H] (hydrogen atom); 109.6
C-H: O=CC(C=[C][N+](=O)[O-])CCl + [H] (hydrogen atom); 116.1
C-H: O=CC([CH]Cl)C=C[N+](=O)[O-] + [H] (hydrogen atom); 98.0
C-N: [CH]=CC(C=O)CCl + O=[N+][O-]; 70.1

**O=CC(C=Cc1ccc(Cl)cc1)CC(=O)O**

C-C: [CH]=O (formyl radical) + O=C(O)C[CH]C=Cc1ccc(Cl)cc1; 64.6
C-C: O=C[CH]CC(=O)O + [CH]=Cc1ccc(Cl)cc1; 92.0
C-C: [CH]=CC(C=O)CC(=O)O + Clc1cc[c]cc1; 117.7
C-Cl: O=CC(C=Cc1cc[c]cc1)CC(=O)O + [Cl] (chlorine atom); 97.1
C-C: O=C[CH]C=Cc1ccc(Cl)cc1 + [CH2]C(=O)O; 62.2
C-C: [CH2]C(C=O)C=Cc1ccc(Cl)cc1 + O=[C]O; 94.0
C-O: O=[C]CC(C=O)C=Cc1ccc(Cl)cc1 + [OH] (hydroxyl radical); 110.1
C-H: O=[C]C(C=Cc1ccc(Cl)cc1)CC(=O)O + [H] (hydrogen atom); 90.6
C-H: O=C[C](C=Cc1ccc(Cl)cc1)CC(=O)O + [H] (hydrogen atom); 77.3
C-H: O=CC([C]=Cc1ccc(Cl)cc1)CC(=O)O + [H] (hydrogen atom); 109.0
C-H: O=CC(C=[C]c1ccc(Cl)cc1)CC(=O)O + [H] (hydrogen atom); 104.2
C-H: O=CC(C=Cc1[c]cc(Cl)cc1)CC(=O)O + [H] (hydrogen atom); 112.3
C-H: O=CC(C=Cc1c[c]c(Cl)cc1)CC(=O)O + [H] (hydrogen atom); 114.5
C-H: O=CC([CH]C(=O)O)C=Cc1ccc(Cl)cc1 + [H] (hydrogen atom); 95.8
O-H: [O]C(=O)CC(C=O)C=Cc1ccc(Cl)cc1 + [H] (hydrogen atom); 110.5

**O=CC(C=Cc1cccs1)CCl**

C-C: [CH]=O (formyl radical) + ClC[CH]C=Cc1cccs1; 61.9
C-C: O=C[CH]CCl + [CH]=Cc1cccs1; 92.4
C-C: [CH]=CC(C=O)CCl + [c]1cccs1; 122.9
C-C: O=C[CH]C=Cc1cccs1 + [CH2]Cl; 62.4
C-Cl: [CH2]C(C=O)C=Cc1cccs1 + [Cl] (chlorine atom); 83.9
C-H: O=[C]C(C=Cc1cccs1)CCl + [H] (hydrogen atom); 89.9
C-H: O=C[C](C=Cc1cccs1)CCl + [H] (hydrogen atom); 74.1
C-H: O=CC([C]=Cc1cccs1)CCl + [H] (hydrogen atom); 109.0
C-H: O=CC(C=[C]c1cccs1)CCl + [H] (hydrogen atom); 102.4
C-H: O=CC(C=Cc1[c]ccs1)CCl + [H] (hydrogen atom); 115.3
C-H: O=CC(C=Cc1c[c]cs1)CCl + [H] (hydrogen atom); 115.3
C-H: O=CC(C=Cc1cc[c]s1)CCl + [H] (hydrogen atom); 117.3
C-H: O=CC([CH]Cl)C=Cc1cccs1 + [H] (hydrogen atom); 97.6

**O=CC(C=Cc1ccncc1)C(=O)O**

C-C: [CH]=O (formyl radical) + O=C(O)[CH]C=Cc1ccncc1; 57.1
C-C: O=C[CH]C(=O)O + [CH]=Cc1ccncc1; 89.9
C-C: [CH]=CC(C=O)C(=O)O + [c]1ccncc1; 116.8
C-C: O=C[CH]C=Cc1ccncc1 + O=[C]O; 65.3
C-O: O=[C]C(C=O)C=Cc1ccncc1 + [OH] (hydroxyl radical); 108.9
C-H: O=[C]C(C=Cc1ccncc1)C(=O)O + [H] (hydrogen atom); 90.2
C-H: O=C[C](C=Cc1ccncc1)C(=O)O + [H] (hydrogen atom); 73.3
C-H: O=CC([C]=Cc1ccncc1)C(=O)O + [H] (hydrogen atom); 109.5
C-H: O=CC(C=[C]c1ccncc1)C(=O)O + [H] (hydrogen atom); 104.9
C-H: O=CC(C=Cc1[c]cncc1)C(=O)O + [H] (hydrogen atom); 112.8
C-H: O=CC(C=Cc1c[c]ncc1)C(=O)O + [H] (hydrogen atom); 107.7

**O=CC(F)C=CC(=O)O**

C-C: [CH]=O (formyl radical) + O=C(O)C=C[CH]F; 63.0
C-F: O=C[CH]C=CC(=O)O + [F] (fluorine atom); 90.7
C-C: O=C[CH]F + [CH]=CC(=O)O; 92.4
C-C: [CH]=CC(F)C=O + O=[C]O; 105.0
C-O: O=[C]C=CC(F)C=O + [OH] (hydroxyl radical); 109.3
C-H: O=[C]C(F)C=CC(=O)O + [H] (hydrogen atom); 90.0
C-H: O=C[C](F)C=CC(=O)O + [H] (hydrogen atom); 76.5
C-H: O=CC(F)[C]=CC(=O)O + [H] (hydrogen atom); 112.2
C-H: O=CC(F)C=[C]C(=O)O + [H] (hydrogen atom); 113.5
O-H: [O]C(=O)C=CC(F)C=O + [H] (hydrogen atom); 110.3

**O=CC(F)C=Cc1cccs1**

C-C: [CH]=O (formyl radical) + F[CH]C=Cc1cccs1; 60.7
C-F: O=C[CH]C=Cc1cccs1 + [F] (fluorine atom); 86.3
C-C: O=C[CH]F + [CH]=Cc1cccs1; 92.6
C-C: [CH]=CC(F)C=O + [c]1cccs1; 123.7
C-H: O=[C]C(F)C=Cc1cccs1 + [H] (hydrogen atom); 89.7
C-H: O=C[C](F)C=Cc1cccs1 + [H] (hydrogen atom); 72.4
C-H: O=CC(F)[C]=Cc1cccs1 + [H] (hydrogen atom); 112.1
C-H: O=CC(F)C=[C]c1cccs1 + [H] (hydrogen atom); 103.9
C-H: O=CC(F)C=Cc1[c]ccs1 + [H] (hydrogen atom); 115.8
C-H: O=CC(F)C=Cc1c[c]cs1 + [H] (hydrogen atom); 115.7
C-H: O=CC(F)C=Cc1cc[c]s1 + [H] (hydrogen atom); 117.7

**O=CC(O)C=CO**

C-C: [CH]=O (formyl radical) + O[CH]C=CO; 67.2
C-O: O=C[CH]C=CO + [OH] (hydroxyl radical); 68.3
C-C: O=C[CH]O + [CH]=CO; 85.4
C-O: [CH]=CC(O)C=O + [OH] (hydroxyl radical); 112.8
C-H: O=[C]C(O)C=CO + [H] (hydrogen atom); 92.1
C-H: O=C[C](O)C=CO + [H] (hydrogen atom); 66.7
O-H: [O]C(C=O)C=CO + [H] (hydrogen atom); 111.9
C-H: O=CC(O)[C]=CO + [H] (hydrogen atom); 114.1
C-H: O=CC(O)C=[C]O + [H] (hydrogen atom); 110.7
O-H: [O]C=CC(O)C=O + [H] (hydrogen atom); 85.8

**O=CC=CC(Cl)C=O**

C-C: [CH]=O (formyl radical) + [CH]=CC(Cl)C=O; 96.8
C-C: [CH]=CC=O + O=C[CH]Cl; 89.3
C-Cl: O=C[CH]C=CC=O + [Cl] (chlorine atom); 60.2
C-C: O=CC=C[CH]Cl + [CH]=O (formyl radical); 61.7
C-H: O=[C]C=CC(Cl)C=O + [H] (hydrogen atom); 90.8
C-H: O=C[C]=CC(Cl)C=O + [H] (hydrogen atom); 110.7
C-H: O=CC=[C]C(Cl)C=O + [H] (hydrogen atom); 109.6
C-H: O=CC=C[C](Cl)C=O + [H] (hydrogen atom); 74.8
C-H: O=[C]C(Cl)C=CC=O + [H] (hydrogen atom); 91.9